**Acidities, computed (gas phase, 298.15 K, ±0.02 eV)**

CC=CCOP(=O)(O)O

ion formed	atom	deprotonation enthalpy (eV)
CC=CCOP(=O)([O-])O	O	14.232

FCS

ion formed	atom	deprotonation enthalpy (eV)
FC[S-]	S	15.000

CC(C)(C)CC=CCS

ion formed	atom	deprotonation enthalpy (eV)
CC(C)(C)CC=CC[S-]	S	15.228

COCC(=O)OCC1CC1

ion formed	atom	deprotonation enthalpy (eV)
CO[CH-]C(=O)OCC1CC1	C	16.025

N#CCC(=O)OC(=O)CC=O

ion formed	atom	deprotonation enthalpy (eV)
N#CCC(=O)OC(=O)[CH-]C=O	C	13.853
N#C[CH-]C(=O)OC(=O)CC=O	C	13.920

N#Cc1ccc(C(=O)O)cc1N

ion formed	atom	deprotonation enthalpy (eV)
N#Cc1ccc(C(=O)[O-])cc1N	O	14.390
N#Cc1ccc(C(=O)O)cc1[NH-]	N	14.988

CC(C)(C)CNCCO

ion formed	atom	deprotonation enthalpy (eV)
CC(C)(C)CNCC[O-]	O	16.112
CC(C)(C)C[N-]CCO	N	16.313

CCc1nc(S(C)(=O)=O)c[nH]1

ion formed	atom	deprotonation enthalpy (eV)
CCc1nc(S(C)(=O)=O)c[n-]1	N	14.354
[CH2-]S(=O)(=O)c1c[nH]c(CC)n1	C	16.058